**Deprotonation enthalpies of N#Cc1ccccc1O (computed, isolated molecules, 298.15 K, machine-learned potential, ±2 kJ/mol)**

ion formed       atom  deprotonation enthalpy (kJ/mol)
N#Cc1ccccc1[O-]  O     1401